## Proton affinities, computed (isolated molecules, 298.15 K, from a machine-learned potential, ±0.5 kcal/mol)

### COCCCN=O

ion formed	atom	proton affinity (kcal/mol)
C[OH+]CCCN=O	O	201.3

### COCCN=O

ion formed	atom	proton affinity (kcal/mol)
C[OH+]CCN=O	O	193.1

### COc1ccc(C(CC(N)=O)N=O)cc1

ion formed	atom	proton affinity (kcal/mol)
COc1ccc(C(CC(N)=[OH+])N=O)cc1	O	215.0
C[OH+]c1ccc(C(CC(N)=O)N=O)cc1	O	187.8

### COc1ccc(CC(CC#N)N=O)cc1

ion formed	atom	proton affinity (kcal/mol)
COc1ccc(CC(CC#[NH+])N=O)cc1	N	194.7
C[OH+]c1ccc(CC(CC#N)N=O)cc1	O	190.9

### COc1ccc(CC(N=O)S(C)=O)cc1

ion formed	atom	proton affinity (kcal/mol)
COc1ccc(CC(N=O)S(C)=[OH+])cc1	O	214.7
C[OH+]c1ccc(CC(N=O)S(C)=O)cc1	O	188.4

### COc1ccc(CCN=O)cc1

ion formed	atom	proton affinity (kcal/mol)
C[OH+]c1ccc(CCN=O)cc1	O	187.6

### CP(C)C(CC(F)F)N=O

ion formed	atom	proton affinity (kcal/mol)
C[PH+](C)C(CC(F)F)N=O	P	219.2

### CP(C)C(CF)N=O

ion formed	atom	proton affinity (kcal/mol)
C[PH+](C)C(CF)N=O	P	217.3